## Geometry, computed (gas phase, Å, at the energy minimum)

35
C15H17NO2
H 0.7860 0.9847 -2.1848
C 1.4234 -3.4219 3.2031
C -2.6558 4.0556 -3.6151
H -3.4567 4.7340 -3.8885
C 2.3067 -4.2050 2.4670
C -0.9014 2.2955 -2.3524
O -2.8704 3.7244 -2.2582
C -1.3711 1.6793 0.3152
N 0.8549 0.6037 1.7357
H 2.3050 -0.7419 0.0265
C -0.2770 1.1015 -0.3369
H 1.3552 1.4817 1.6780
H -1.6943 4.5531 -3.7529
H -0.6954 2.5250 -3.3862
C 2.3798 -4.0464 1.0879
C -0.1233 -1.2470 0.4933
H -3.0627 2.9987 0.1487
H 3.0532 -4.6601 0.5065
H 1.3526 -3.5482 4.2743
C 0.6252 -2.4801 2.5640
C 1.5785 -3.1039 0.4509
H -1.0616 -1.0892 1.0235
H -1.5457 1.4512 1.3572
H -2.6977 3.1687 -4.2498
H 1.4326 -0.0516 2.2477
H 2.9253 -4.9390 2.9630
H -0.0643 -1.8758 3.1390
O 1.7924 -0.0329 -0.3736
H 1.6244 -2.9958 -0.6255
C -0.0577 1.4176 -1.6699
C 0.6960 -2.3028 1.1797
H -0.3558 -1.5543 -0.5259
C 0.6023 0.1134 0.3997
C -2.2174 2.5469 -0.3503
C -1.9854 2.8607 -1.6908

Structure: COc1ccc([C@](N)(O)Cc2ccccc2)cc1

43
C15H22N2OS3
H 0.4084 3.2429 0.8604
C -0.4086 4.1655 -0.9167
C 0.7704 0.2820 -2.4484
H 1.6737 -4.8087 1.2357
H -1.5346 1.7428 -0.7532
H -2.0224 5.8702 2.4809
S -1.2039 6.5213 0.3647
C 0.7228 -0.8156 -1.4714
C 0.8690 -3.5380 -0.3262
C -0.3224 -0.4621 -0.3856
H -1.3614 4.1850 -1.4495
H 0.9618 5.5757 -0.0207
C 0.0208 5.5856 -0.5747
H 1.4951 -5.6396 -0.3046
H 2.5274 -0.2564 -0.4283
C 2.1536 -1.1042 -0.9992
H -1.2784 -0.3729 -0.9101
N -0.7971 1.9057 -0.0896
H 0.8328 -3.6761 -1.4068
S 2.3331 -2.5595 0.0749
H 0.3594 -1.4129 1.4136
N 0.7886 1.1786 -3.1796
H 2.7776 -1.2391 -1.8815
H -0.4689 -3.6684 2.2273
H 0.1820 6.1584 -1.4865
C 0.0291 0.8789 0.2411
C 1.0318 -4.9116 0.3574
S -1.8624 3.7585 1.4448
C -0.3775 -5.2851 0.8101
H 0.3397 3.7180 -1.5766
H -1.2046 -3.0270 -0.6382
H -2.0142 -3.9425 1.4220
C -0.4914 -2.9598 0.1918
H -0.3811 -6.0506 1.5837
H -0.3295 5.3958 2.2945
C -0.9345 -3.9469 1.2776
C -0.4584 -1.5278 0.7037
H -1.3861 -1.3279 1.2456
O 1.0016 1.0117 0.9637
H 0.3474 -1.6870 -2.0106
H -0.9616 -5.6578 -0.0346
C -1.2979 5.4366 1.7951
C -0.5289 3.2643 0.3039

Structure: N#C[C@H]1CS[C@H]2CCC[C@H]2C[C@H]1C(=O)N[C@H]1CCSCS1

43
C15H22N2OS3
H -3.6383 1.1581 2.6553
C -3.3849 1.5116 -0.8183
H 1.0618 1.1316 -3.9405
H -3.1410 -0.5466 2.7423
S -2.0691 2.0642 0.2887
C 2.6178 -0.7919 -1.7068
C 0.3539 0.5482 2.2733
H 2.1820 1.5195 0.9210
H 1.5821 -1.7006 2.3487
S 1.3988 -2.0959 -1.3582
H 1.6817 -3.5197 0.5173
C 1.8358 -2.4547 0.3530
N -1.3319 -2.7119 1.7358
H 1.8125 -1.1066 -3.7110
O 1.1123 0.8278 3.1857
H 3.4218 -0.4237 -3.6978
C 1.0457 -1.6515 1.3968
H -3.5367 2.3066 -1.5452
C 0.8668 -0.1626 1.0286
H 0.1422 -0.0963 0.2211
C 1.3636 1.2520 -1.7705
C -2.0049 0.5956 1.3755
H 3.5963 -1.2280 -1.5026
H 0.3824 0.7949 -1.6295
C -3.3250 0.2934 2.0674
H -3.0651 0.6131 -1.3479
C 2.4573 -0.3963 -3.1935
H 3.3570 1.0731 -1.0787
C 2.1807 0.4868 0.5710
S -4.9625 1.2152 -0.0099
H -1.2410 1.3123 3.1988
H 2.6240 1.7565 -3.4398
C 2.4170 0.5234 -0.9390
H -4.1063 -0.9650 0.4990
H 2.8999 -2.2543 0.4720
C -4.4258 -0.1078 1.0951
H 3.0231 0.0128 1.0795
C -0.2738 -2.2626 1.6041
H -5.3185 -0.4042 1.6429
C 1.8521 1.0248 -3.2003
H 1.2759 2.3049 -1.5049
H -1.7413 -0.2643 0.7625
N -0.9784 0.8182 2.3589

Structure: N#C[C@H]1CS[C@H]2CCC[C@H]2C[C@@H]1C(=O)N[C@H]1CCSCS1

43
C15H22N2OS3
C -3.0588 2.5920 -0.3661
N 2.4520 -1.2753 -0.1326
H 0.0351 1.1409 -2.6862
H 3.4287 -1.4900 -0.2659
S -2.7901 -0.1489 -0.7794
H 2.4363 -3.9552 3.5636
H 1.1492 0.3437 4.3061
H -1.9535 -0.2877 -2.9940
H 0.0105 3.9029 -0.6141
H -3.1254 2.2843 0.6788
C 0.2359 1.1251 -1.6119
H -4.0737 2.7143 -0.7384
H 0.0713 -0.3300 -0.0612
C -1.9203 -0.9603 -2.1378
S 1.9842 0.0635 2.1138
C -0.8402 3.4053 -1.0769
H 3.6503 -2.3931 2.0240
C -0.4165 -2.6220 -1.1174
H -2.4517 1.6906 -2.2220
C 1.1796 -0.5056 3.6275
C 2.6051 -2.6567 1.8523
H 0.8976 -3.3264 2.9883
H -2.6726 4.5976 -1.1603
C 1.8416 -0.7471 -1.2293
H -2.0688 4.3528 0.4639
H 1.1938 1.6309 -1.4813
N -0.3686 -3.5849 -0.4774
C -0.4600 -1.3596 -1.8681
O 2.4328 -0.6295 -2.2886
H -0.6671 1.7146 0.2269
C -2.2772 1.5419 -1.1505
H -0.7899 3.6028 -2.1501
S 2.0457 -1.8347 4.4723
C -0.8263 1.8950 -0.8430
H 2.5638 -3.5051 1.1638
H 0.0224 -1.5374 -2.8334
H 0.8371 -1.7691 1.0726
C 1.9450 -3.0714 3.1606
H 0.1560 -0.8097 3.4051
C 0.3865 -0.3192 -1.1028
C -2.1976 3.8717 -0.5035
H -2.4903 -1.8498 -2.3999
C 1.8885 -1.5010 1.1722

Structure: N#C[C@H]1CS[C@H]2CCC[C@@H]2C[C@@H]1C(=O)N[C@H]1CCSCS1

32
C10H19NO2
H -0.4696 -1.8385 2.7624
H 3.3262 -1.2959 -2.0481
C -1.0210 0.8010 3.1250
O 0.9835 -1.8134 -2.8767
C -0.9064 -1.3579 1.8862
H 0.9338 1.3338 -3.2537
C -0.5201 0.1185 1.8542
C 2.7967 -0.3784 -2.2841
H -2.1070 0.7282 3.2089
H -2.2685 0.7648 0.7670
H -1.1434 -1.3400 -1.8885
C 1.3765 -0.6864 -2.6668
C 0.1351 1.0015 -1.3450
H -0.4542 0.2141 -3.3050
H -0.7486 1.8571 3.1339
H -0.9069 1.8949 0.7049
N -0.8196 0.3339 -0.6463
H -2.4823 -0.1686 -1.8576
H 1.3099 1.2820 1.7351
H 2.8174 0.3170 -1.4450
C -1.7013 -0.6496 -1.2634
C 0.9991 0.2392 1.7739
C -1.1823 0.8418 0.6720
H -2.1784 -1.2230 -0.4756
H -1.9896 -1.4855 1.9413
H 1.4550 -0.2335 2.6451
H 1.3837 -0.2569 0.8822
H -0.5836 0.3317 4.0065
H 3.2859 0.1214 -3.1216
H -0.5384 -1.8836 1.0045
C 0.4358 0.5057 -2.7551
O 0.7827 1.9245 -0.8707

Structure: CC(=O)CC(=O)N(C)CC(C)(C)C